## Computed enthalpies of isomers of C6H6F2O4 (isolated molecules, 298.15 K, from a machine-learned potential, ±0.9 kJ/mol)

| isomer | relative enthalpy (kJ/mol) |
| --- | --- |
| O=C(O)[C@H]1C(=O)OC[C@@H]1C(F)F | 0.0 |
| O=C(O)[C@H]1C(=O)OC[C@H]1C(F)F | 5.3 |